Calculated positions (Å) and forces (eV/Å, ±0.009), distorted molecules. Atoms in the order of the SMILES, hydrogens last

## C=C(C)[C@@H]1C[C@@H]1C=O

Energy above the relaxed shape: 2.07 eV

18
positions, forces
C 1.63 -1.05 0.48 3.60 -3.90 -1.94
C 1.07 -0.20 -0.30 -4.33 3.61 0.44
C 1.04 -0.17 -1.75 -1.57 -1.28 -0.90
C 0.07 0.93 0.30 2.67 -4.93 1.41
C -0.44 0.78 1.73 -0.46 -5.70 -5.24
C -1.36 0.72 0.40 -1.50 3.09 0.47
C -1.99 -0.55 -0.01 8.51 1.56 5.19
O -2.97 -0.64 -0.52 -9.92 -0.80 -5.37
H 1.71 -1.00 1.48 -0.37 0.32 3.02
H 2.31 -1.88 0.04 -1.23 1.37 0.54
H 0.01 -0.36 -2.17 0.88 0.17 0.59
H 1.34 0.76 -2.11 0.51 1.62 -0.62
H 1.68 -0.91 -2.16 0.69 -0.79 -0.52
H 0.44 1.81 0.02 0.89 3.60 -0.94
H -0.44 -0.24 2.15 0.45 1.07 -0.11
H -0.58 1.55 2.30 -0.74 4.29 3.23
H -1.96 1.69 0.18 0.83 -1.99 0.41
H -1.44 -1.41 0.30 1.10 -1.31 0.36

Bond to hydrogen, length, relaxed length, force on H away from its neighbour:
C1–H9 1.00 1.08 2.99
C1–H10 1.16 1.08 -1.91
C3–H11 1.13 1.09 -1.05
C3–H12 1.04 1.09 1.81
C3–H13 1.06 1.09 1.17
C4–H14 0.99 1.09 3.78
C5–H15 1.10 1.08 -1.03
C5–H16 0.97 1.08 5.42
C6–H17 1.16 1.07 -2.17
C7–H18 1.07 1.10 1.73

## COc1ccc([C@@H](O)C(=O)CC(C)=O)cc1

Energy above the relaxed shape: 0.44 eV

30
positions, forces
C -2.68 -0.24 -4.35 -0.54 0.30 -1.95
O -3.17 -0.34 -3.08 -1.31 0.20 1.20
C -2.31 -0.53 -2.07 0.93 -0.43 -0.04
C -0.94 -0.71 -2.28 1.04 0.14 0.74
C -0.06 -0.91 -1.18 -0.65 -0.06 -0.17
C -0.57 -0.99 0.13 -0.37 0.37 -2.24
C 0.30 -1.16 1.28 1.57 -1.34 1.07
O 1.60 -1.54 0.85 0.30 0.30 0.63
C 0.31 0.11 2.08 1.32 0.70 -0.38
O -0.47 0.32 2.96 -0.14 0.31 0.23
C 1.44 1.12 1.67 -2.01 1.01 0.25
C 2.67 0.95 2.49 0.45 -1.48 -0.01
C 3.45 2.21 2.81 -0.41 -2.00 1.08
O 3.02 -0.19 2.82 -0.02 1.67 -0.07
C -1.94 -0.85 0.31 -1.55 0.23 -0.88
C -2.81 -0.62 -0.78 0.35 -0.05 1.00
H -2.25 -1.16 -4.69 0.49 -0.58 -0.10
H -3.55 -0.07 -5.03 0.54 0.08 0.63
H -1.96 0.56 -4.48 0.11 0.19 0.04
H -0.50 -0.64 -3.27 -0.15 -0.09 0.17
H 1.01 -1.04 -1.36 -0.46 0.06 0.08
H -0.10 -1.94 1.94 -0.15 0.00 0.09
H 2.24 -1.43 1.60 -0.83 -0.04 -0.65
H 1.00 2.14 1.81 0.40 -0.66 0.05
H 1.68 1.05 0.61 0.12 -0.28 -0.05
H 4.35 1.90 3.28 0.86 -0.01 0.05
H 3.58 2.81 1.97 0.30 0.90 -1.33
H 2.89 2.74 3.54 -0.63 0.62 0.52
H -2.37 -0.90 1.31 0.14 0.01 -0.11
H -3.89 -0.50 -0.64 0.29 -0.07 0.11

Bond to hydrogen, length, relaxed length, force on H away from its neighbour:
C1–H17 1.07 1.09 0.73
C1–H18 1.12 1.08 -0.79
C1–H19 1.08 1.09 0.21
C4–H20 1.09 1.08 -0.22
C5–H21 1.09 1.08 -0.47
C7–H22 1.10 1.09 0.11
O8–H23 0.99 0.97 -1.03
C11–H24 1.12 1.09 -0.75
C11–H25 1.09 1.09 0.09
C13–H26 1.06 1.08 0.75
C13–H27 1.04 1.08 1.63
C13–H28 1.06 1.10 1.00
C15–H29 1.09 1.08 -0.16
C16–H30 1.10 1.08 -0.28